Conformers, computed (gas phase, atoms numbered as in the SMILES, hydrogens last, ±0.4 kJ/mol)

**ClCCCCc1ccccc1**

conformer	shape	relative energy (kJ/mol)
1	Cl1-C2-C3-C4 65°; C2-C3-C4-C5 179°; C3-C4-C5-C6 -63°; C4-C5-C6-C7 106°	0.0
2	Cl1-C2-C3-C4 -58°; C2-C3-C4-C5 -57°; C3-C4-C5-C6 -57°; C4-C5-C6-C7 117°	0.0
3	Cl1-C2-C3-C4 64°; C2-C3-C4-C5 176°; C3-C4-C5-C6 62°; C4-C5-C6-C7 -109°	1.2
4	Cl1-C2-C3-C4 -67°; C2-C3-C4-C5 -179°; C3-C4-C5-C6 178°; C4-C5-C6-C7 -91°	1.6
5	Cl1-C2-C3-C4 -180°; C2-C3-C4-C5 180°; C3-C4-C5-C6 179°; C4-C5-C6-C7 89°	1.7

**OOC/C=C/[SiH3]**

conformer	shape	relative energy (kJ/mol)
1	H7-O1-O2-C3 -88°; O1-O2-C3-C4 75°; O2-C3-C4-C5 14°	0.0
2	H7-O1-O2-C3 -121°; O1-O2-C3-C4 -72°; O2-C3-C4-C5 -2°	0.7
3	H7-O1-O2-C3 -121°; O1-O2-C3-C4 -65°; O2-C3-C4-C5 130°	1.0
4	H7-O1-O2-C3 117°; O1-O2-C3-C4 171°; O2-C3-C4-C5 123°	2.3
5	H7-O1-O2-C3 118°; O1-O2-C3-C4 177°; O2-C3-C4-C5 -1°	2.7

**NC/C=C/O**

conformer	shape	relative energy (kJ/mol)
1	H6-N1-C2-C3 -64°; N1-C2-C3-C4 120°; C3-C4-O5-H12 0°	0.0
2	H6-N1-C2-C3 64°; N1-C2-C3-C4 114°; C3-C4-O5-H12 -1°	1.2
3	H6-N1-C2-C3 -69°; N1-C2-C3-C4 -10°; C3-C4-O5-H12 1°	4.6
4	H6-N1-C2-C3 64°; N1-C2-C3-C4 115°; C3-C4-O5-H12 -179°	5.8
5	H6-N1-C2-C3 -63°; N1-C2-C3-C4 122°; C3-C4-O5-H12 179°	6.2

**NC/C=C\O**

conformer	shape	relative energy (kJ/mol)
1	H6-N1-C2-C3 173°; N1-C2-C3-C4 -34°; C3-C4-O5-H12 10°; hydrogen bond O5-H···N1 1.88 Å	0.0
2	H6-N1-C2-C3 -179°; N1-C2-C3-C4 124°; C3-C4-O5-H12 2°	23.1
3	H6-N1-C2-C3 64°; N1-C2-C3-C4 110°; C3-C4-O5-H12 1°	23.4
4	H6-N1-C2-C3 65°; N1-C2-C3-C4 -126°; C3-C4-O5-H12 177°	25.1
5	H6-N1-C2-C3 180°; N1-C2-C3-C4 135°; C3-C4-O5-H12 -173°	30.8

**C#CBCCC(=O)O**

conformer	shape	relative energy (kJ/mol)
1	C2-B3-C4-C5 13°; B3-C4-C5-C6 58°; C4-C5-C6-O7 -162°; C5-C6-O8-H15 180°	0.0
2	C2-B3-C4-C5 -2°; B3-C4-C5-C6 179°; C4-C5-C6-O7 103°; C5-C6-O8-H15 178°	1.2
3	C2-B3-C4-C5 170°; B3-C4-C5-C6 176°; C4-C5-C6-O7 -105°; C5-C6-O8-H15 -178°	4.5
4	C2-B3-C4-C5 -180°; B3-C4-C5-C6 -178°; C4-C5-C6-O7 92°; C5-C6-O8-H15 177°	4.6

**NC[C@@H]1C[C@@H]1N**

conformer	shape	relative energy (kJ/mol)
1	H7-N1-C2-C3 174°; N1-C2-C3-C4 154°; C4-C5-N6-H15 -168°	0.0
2	H7-N1-C2-C3 -62°; N1-C2-C3-C4 151°; C4-C5-N6-H15 -166°	0.7
3	H7-N1-C2-C3 -58°; N1-C2-C3-C4 -83°; C4-C5-N6-H15 -158°	2.3
4	H7-N1-C2-C3 51°; N1-C2-C3-C4 15°; C4-C5-N6-H15 -156°	2.6
5	H7-N1-C2-C3 -179°; N1-C2-C3-C4 -78°; C4-C5-N6-H15 -161°	5.6